Reaction enthalpies from bond strengths, calculated (gas phase, 298.15 K, bond dissociation enthalpies in kJ/mol, ±2 kJ/mol)

CSC1COC(S)C1 + hydrogen bromide (Br) → CSC1COC(Br)C1 + hydrogen sulfide (S): ΔH -7.4 kJ/mol
  broken: C-S in CSC1COC(S)C1 298.6, Br-H in hydrogen bromide (Br) 364.7
  formed: C-Br in CSC1COC(Br)C1 290.2, S-H in hydrogen sulfide (S) 380.5